Computed conformers (gas phase, atoms numbered as in the SMILES, hydrogens last, machine-learned potential, ±0.4 kJ/mol)

COc1c(Sc2cc(NO)n(/C=C/SC)n2)cc(Cl)nc1P(C)C:

{"conformer": "1", "shape": "C1-O2-C3-C4 -91°; C3-C4-S5-C6 178°; C4-S5-C6-C7 93°; C7-C8-N9-O10 97°; C8-N9-O10-H30 128°", "energy_above_the_lowest_kj_per_mol": 0.0}
{"conformer": "2", "shape": "C1-O2-C3-C4 91°; C3-C4-S5-C6 -173°; C4-S5-C6-C7 88°; C7-C8-N9-O10 -98°; C8-N9-O10-H30 -129°", "energy_above_the_lowest_kj_per_mol": 0.5}
{"conformer": "3", "shape": "C1-O2-C3-C4 91°; C3-C4-S5-C6 -173°; C4-S5-C6-C7 95°; C7-C8-N9-O10 -95°; C8-N9-O10-H30 -127°", "energy_above_the_lowest_kj_per_mol": 0.8}
{"conformer": "4", "shape": "C1-O2-C3-C4 78°; C3-C4-S5-C6 42°; C4-S5-C6-C7 55°; C7-C8-N9-O10 -96°; C8-N9-O10-H30 -127°", "energy_above_the_lowest_kj_per_mol": 3.2}
{"conformer": "5", "shape": "C1-O2-C3-C4 92°; C3-C4-S5-C6 -173°; C4-S5-C6-C7 93°; C7-C8-N9-O10 1°; C8-N9-O10-H30 118°", "energy_above_the_lowest_kj_per_mol": 4.0}

COc1c([Si](C)(C)CC(=O)O)cc(Br)nc1O:

{"conformer": "1", "shape": "C1-O2-C3-C4 130°; C3-C4-Si5-C6 60°; C4-Si5-C8-C9 -42°; Si5-C8-C9-O10 100°; C8-C9-O11-H29 178°", "energy_above_the_lowest_kj_per_mol": 0.0}
{"conformer": "2", "shape": "C1-O2-C3-C4 -119°; C3-C4-Si5-C6 54°; C4-Si5-C8-C9 63°; Si5-C8-C9-O10 78°; C8-C9-O11-H29 173°", "energy_above_the_lowest_kj_per_mol": 4.2}
{"conformer": "3", "shape": "C1-O2-C3-C4 -143°; C3-C4-Si5-C6 -173°; C4-Si5-C8-C9 -65°; Si5-C8-C9-O10 100°; C8-C9-O11-H29 -179°", "energy_above_the_lowest_kj_per_mol": 6.0}
{"conformer": "4", "shape": "C1-O2-C3-C4 -124°; C3-C4-Si5-C6 178°; C4-Si5-C8-C9 175°; Si5-C8-C9-O10 -86°; C8-C9-O11-H29 -178°", "energy_above_the_lowest_kj_per_mol": 6.6}
{"conformer": "5", "shape": "C1-O2-C3-C4 118°; C3-C4-Si5-C6 175°; C4-Si5-C8-C9 -116°; Si5-C8-C9-O10 -97°; C8-C9-O11-H29 -6°", "energy_above_the_lowest_kj_per_mol": 11.9}